Isomers (computed, isolated molecules, 298.15 K)

**C11H10F3NO2 (±0.3 kcal/mol)**

isomer: enthalpy above the lowest of these (kcal/mol)
N/C=C/C(=O)OCc1ccc(C(F)(F)F)cc1: 3.8
N/C=C\C(=O)OCc1ccc(C(F)(F)F)cc1: 0.0

**C3H8BNO3 (±0.4 kcal/mol)**

OB(O)N1CCCO1: 22.0
COC(=N)CB(O)O: 0.0

**C8H11NO3 (±0.2 kcal/mol)**

CC(=O)C[C@H]1C(=O)NC(=O)[C@H]1C: 1.3
CC(=O)C[C@H]1C(=O)NC(=O)[C@@H]1C: 0.0

**C6H10O3S (±0.5 kcal/mol)**

CS(=O)(=O)[C@H]1C[C@@H]2OC[C@H]12: 57.0
O=C(OCC1CC1)[C@H](O)S: 24.5
O=C(OCS)[C@H](O)C1CC1: 23.5
C=CCOC(=O)[C@H](O)SC: 20.8
COC(=O)[C@H]1CCSCO1: 13.8
CO[C@H]1C[C@H](C(=O)O)CS1: 0.0